Bonds broken and formed (calculated, isolated molecules, 298.15 K, bond dissociation enthalpies in kJ/mol, ±2 kJ/mol)

CC(=O)SCCl + hydrogen chloride, Cl → chlorine, ClCl + CSC(C)=O; broken Cl-C in CC(=O)SCCl 316, Cl-H in hydrogen chloride, Cl 431; formed Cl-Cl in chlorine, ClCl 242, C-H in CSC(C)=O 400; ΔH 747 - 642 = 105 kJ/mol

CC(=O)SCF + hydrogen fluoride, F → FCF + CC(=O)S; broken C-S in CC(=O)SCF 322, F-H in hydrogen fluoride, F 570; formed C-F in FCF 501, S-H in CC(=O)S 370; ΔH 892 - 871 = 21 kJ/mol

CC(=O)SCOC(F)(F)F + chlorine, ClCl → O=C(CCl)SCOC(F)(F)F + hydrogen chloride, Cl; broken C-H in CC(=O)SCOC(F)(F)F 409, Cl-Cl in chlorine, ClCl 242; formed C-Cl in O=C(CCl)SCOC(F)(F)F 318, H-Cl in hydrogen chloride, Cl 431; ΔH 651 - 749 = -98 kJ/mol

CC(=O)SCOc1ccccc1 + chloromethane, CCl → CSC(C)=O + ClCOc1ccccc1; broken S-C in CC(=O)SCOc1ccccc1 310, C-Cl in chloromethane, CCl 350; formed S-C in CSC(C)=O 324, C-Cl in ClCOc1ccccc1 345; ΔH 660 - 669 = -9 kJ/mol

CC(=O)SCP(C)C + methane, C → CP(C)C + CSC(C)=O; broken P-C in CC(=O)SCP(C)C 287, C-H in methane, C 438; formed P-C in CP(C)C 311, C-H in CSC(C)=O 400; ΔH 725 - 711 = 14 kJ/mol